Enthalpies of isomers, calculated (gas phase, 298.15 K):

**C16H26N2O2S (±0.9 kcal/mol)**

| isomer | enthalpy above the lowest of these (kcal/mol) |
| --- | --- |
| O=C(NC1CCSCC1)[C@@]12CCCO[C@@H]1C[C@H]1NCC[C@H]12 | 9.1 |
| CC[C@@H](N)[C@H](CCCO/C=N/OC)c1cccc(S)c1C | 70.8 |
| O=C(NC1C[C@@H]2CCCC[C@H]2C1)[C@H]1OCN[C@H]2SCC[C@@H]12 | 4.9 |
| CC(C)(C)[C@@H]1CCCC[C@@H]1Nc1ccc(S(C)(=O)=O)cn1 | 15.3 |
| Cc1nc([C@@H](O)CCC[C@@H]2CCC[C@@H]3CCS[C@@H]3C2)no1 | 34.5 |
| O=C(N[C@@H]1CC[C@@H]2CCS[C@@H]2C1)N[C@@]12CCC[C@@H]1COC2 | 0.0 |
| O=C(N[C@@H]1CCC[C@@H]2SCC[C@H]21)[C@@H]1CNC[C@@H]2OCC[C@@H]21 | 11.2 |

**C9H11NO3 (±0.2 kcal/mol)**

| isomer | enthalpy above the lowest of these (kcal/mol) |
| --- | --- |
| O=C[C@@H]1C(=O)NC(=O)[C@H]1C1CCC1 | 0.0 |
| O=C[C@@H]1C(=O)NC(=O)[C@@H]1C1CCC1 | 3.0 |

**C10H14N2O6S (±0.3 kcal/mol)**

| isomer | enthalpy above the lowest of these (kcal/mol) |
| --- | --- |
| CS(=O)(=O)[C@@H]1CCCN[C@H]1C(=O)Oc1cc(O)on1 | 0.0 |
| CS(=O)(=O)[C@@H]1CCCN[C@@H]1C(=O)Oc1cc(O)on1 | 1.0 |

**C7H15NS (±0.4 kcal/mol)**

| isomer | enthalpy above the lowest of these (kcal/mol) |
| --- | --- |
| CCN1CC[C@@H](SC)C1 | 2.5 |
| CC(C)(C)C/N=C/CS | 0.0 |
| CN(C)[C@@H]1CC[C@H](S)C1 | 3.3 |
| C=CCCSCN(C)C | 21.2 |